Computed conformers (gas phase, atoms numbered as in the SMILES, hydrogens last, from a machine-learned potential, ±0.1 kcal/mol):

C[C@@H]1C[C@@H](Cc2nc(CN)cc(C(N)=O)n2)CN1:

conformer  shape                                                                                            energy above the lowest (kcal/mol)
1          C3-C4-C5-C6 179°; C4-C5-C6-N7 71°; N7-C8-C9-N10 39°; C8-C9-N10-H30 -50°; C11-C12-C13-N14 179°    0.00
2          C3-C4-C5-C6 -68°; C4-C5-C6-N7 104°; N7-C8-C9-N10 49°; C8-C9-N10-H30 -52°; C11-C12-C13-N14 -180°  0.08
3          C3-C4-C5-C6 66°; C4-C5-C6-N7 98°; N7-C8-C9-N10 44°; C8-C9-N10-H30 -50°; C11-C12-C13-N14 -179°    0.56
4          C3-C4-C5-C6 178°; C4-C5-C6-N7 76°; N7-C8-C9-N10 41°; C8-C9-N10-H30 65°; C11-C12-C13-N14 -179°    0.72
5          C3-C4-C5-C6 56°; C4-C5-C6-N7 91°; N7-C8-C9-N10 40°; C8-C9-N10-H30 -51°; C11-C12-C13-N14 180°     1.03

C[C@@H]1C[C@@](Cl)(C#N)[C@](Cl)(Br)[C@@H]1N:

conformer  shape                energy above the lowest (kcal/mol)
1          C8-C11-N12-H20 65°   0.00
2          C8-C11-N12-H20 -76°  2.22
3          C8-C11-N12-H20 -54°  2.53
4          C8-C11-N12-H20 58°   3.25
5          C8-C11-N12-H20 62°   4.78

C[C@@H]1C[C@](Cl)(C#N)[C@@](Cl)(Br)[C@@H]1N:

conformer  shape                energy above the lowest (kcal/mol)
1          C8-C11-N12-H20 -54°  0.00
2          C8-C11-N12-H20 -75°  2.29
3          C8-C11-N12-H20 64°   2.42
4          C8-C11-N12-H20 65°   4.01
5          C8-C11-N12-H20 -74°  5.49